## Reaction enthalpies from bond strengths, computed (isolated molecules, 298.15 K, bond dissociation enthalpies in kcal/mol, machine-learned potential, ±0.5 kcal/mol)

CN(C)c1nccc(C(N)=O)n1 + [H][H] (hydrogen) → CN(C)c1ncccn1 + NC=O (formamide): ΔH 2.0 kcal/mol
  broken: C-C in CN(C)c1nccc(C(N)=O)n1 97.2, H-H in [H][H] (hydrogen) 104.1
  formed: C-H in CN(C)c1ncccn1 105.5, C-H in NC=O (formamide) 93.8